Proton affinities (calculated, gas phase, 298.15 K, machine-learned potential, ±0.019 eV):

COOCC(C)(C)C

ion formed: atom, proton affinity (eV)
CO[OH+]CC(C)(C)C: O, 8.193
C[OH+]OCC(C)(C)C: O, 8.000

COOCC(C)=O

COOCC(C)=[OH+]: O, 8.738

COOCC(C)C

CO[OH+]CC(C)C: O, 8.139
C[OH+]OCC(C)C: O, 7.975

COOCC(F)(F)F

C[OH+]OCC(F)(F)F: O, 7.561
CO[OH+]CC(F)(F)F: O, 7.317

COOCC(N)=O

COOCC(N)=[OH+]: O, 9.111

COOCC=O

COOCC=[OH+]: O, 8.326
CO[OH+]CC=O: O, 7.976

COOCCCl

C[OH+]OCCCl: O, 8.093
CO[OH+]CCCl: O, 7.986

COOCCN

COOCC[NH3+]: N, 9.683

COOCCO

C[OH+]OCCO: O, 8.579
COOCC[OH2+]: O, 8.555
CO[OH+]CCO: O, 8.288

COOCF

C[OH+]OCF: O, 7.495
CO[OH+]CF: O, 7.253

COOCN

COOC[NH3+]: N, 9.229

COOCN(C)C

COOC[NH+](C)C: N, 9.858